# Geometry (calculated, isolated molecules, Å, at the energy minimum)

## COC(=O)[C@H]1CC[C@H](Cc2ccccc2)CC1, C15H20O2

Rotational constants (GHz): 1.192, 0.178, 0.169

37
C15H20O2
C -1.5478 0.9483 5.4907
C -0.9074 -0.2934 3.6208
C 0.8921 1.9494 -4.2268
H -0.6414 1.6233 1.7268
C -0.0868 -1.0461 -2.0894
C 2.8819 0.7238 -3.6674
H -1.1428 -0.9432 -2.3534
C -0.2821 0.6444 1.4087
O -1.6873 0.6989 4.0884
H 0.1717 1.2765 -0.6013
H 0.7702 0.5714 1.6998
H 2.8672 2.5183 -4.8495
C 0.7273 -0.0602 -2.8815
H 0.2106 -2.0628 -2.3592
H -0.3490 -2.9552 -0.1499
O -0.1642 -0.9312 4.3234
H 0.4086 2.7821 -4.7182
H -2.2322 1.7585 5.7132
H 0.4403 -1.9697 1.9864
C -0.4036 0.4949 -0.1030
H -2.1262 -0.3284 1.8976
H -0.9460 1.1421 -3.4684
H -1.8059 0.0594 6.0599
H -1.1765 -2.6116 2.1760
H -0.5253 1.2331 5.7245
C -0.5977 -1.8347 1.6751
C 0.0592 -0.8804 -0.5739
H 3.9540 0.5986 -3.7250
H 2.5954 -1.0366 -2.4781
H -1.7650 -1.9179 -0.1343
C -1.0660 -0.4591 2.1315
C 2.1143 -0.1971 -2.9648
C -0.7113 -1.9732 0.1618
C 2.2719 1.8024 -4.3009
H -1.4506 0.6341 -0.3972
H 1.1217 -0.9824 -0.3206
C 0.1288 1.0237 -3.5215

## [N-]=[N+]=CCBr, C2H3BrN2

Rotational constants (GHz): 10.109, 1.371, 1.265

8
C2H3BrN2
H -1.4326 -0.5218 -0.9920
Br 0.1347 1.0631 -2.0926
H -1.1964 0.9303 0.0069
N 0.8923 0.0182 1.2298
C -0.7019 0.1362 -0.5398
C 0.2522 -0.6111 0.2829
N 1.4177 0.5706 2.0705
H 0.6340 -1.5856 0.0342

## COc1nccc(/N=C/n2cnc(CF)n2)n1, C9H9FN6O

Rotational constants (GHz): 1.398, 0.162, 0.148

26
C9H9FN6O
C 0.6070 1.2802 -0.5169
H -1.7264 -1.1165 -2.8672
N 2.1374 3.2540 0.5653
N -1.2583 -1.7447 -0.8805
N -0.1836 0.2711 -1.1015
C 1.2034 2.2086 -1.3678
N 0.7510 1.3264 0.8011
N -1.5611 -2.8304 -0.1231
C 1.9702 3.1822 -0.7596
H -3.8928 -4.9537 -0.8860
H 2.4723 3.9427 -1.3429
H -2.8074 -4.9806 0.5361
C 1.5135 2.3145 1.2690
H 3.4597 3.2803 2.7929
H 1.0636 2.1528 -2.4347
H 2.0391 4.3282 2.9254
C -0.4700 -0.7228 -0.3664
H -0.1582 -0.8767 0.6616
H 2.4099 3.1701 4.2329
C -1.8343 -1.8681 -2.1062
F -2.1328 -5.8823 -1.1313
C -2.3033 -3.5469 -0.9397
C -2.8647 -4.8634 -0.5431
O 1.6289 2.3176 2.5960
N -2.5032 -2.9889 -2.1776
C 2.4402 3.3466 3.1638

## COc1nccc(/N=C\n2cnc(CF)n2)n1, C9H9FN6O

Rotational constants (GHz): 0.973, 0.227, 0.209

26
C9H9FN6O
H 2.3221 -1.7389 1.9390
C -1.8577 -1.1408 1.3774
C 1.4657 -1.2708 1.4718
C 3.8959 -1.5262 -2.6281
C -0.7047 -0.3883 1.6220
N 2.8923 -1.5119 -0.3938
H -3.6764 3.3597 1.1109
N 1.7060 -1.0605 0.1037
C -1.7846 1.4945 1.0214
H 4.8064 -1.7732 -2.0880
N -0.6516 0.9241 1.4478
H -3.8770 -0.9331 0.6847
F 3.5318 -2.6229 -3.3927
C -2.8547 3.4932 0.4122
N -2.9331 0.8952 0.7339
C -2.9466 -0.4323 0.9173
C 0.9841 -0.5020 -0.9107
O -1.6861 2.8130 0.8727
N 1.6492 -0.5726 -2.0330
N 0.4304 -1.0121 2.1425
H -2.5668 4.5366 0.3546
H -3.1552 3.1231 -0.5644
C 2.8104 -1.2014 -1.6676
H -1.8818 -2.2059 1.5406
H 4.0640 -0.6911 -3.3041
H 0.0180 -0.0553 -0.7702

## CC[C@@]1(/C=C/c2nnc(CCO)o2)SC[C@H](CN)[C@@H]1C(F)(F)F, C14H20F3N3O2S

Rotational constants (GHz): 0.485, 0.112, 0.104

43
C14H20F3N3O2S
C 0.5385 1.3025 3.2933
H 0.2813 -1.1666 -5.2886
C 0.3965 2.6331 4.0206
H -1.5100 0.6591 3.6374
H 2.5784 -0.3193 2.2975
H 1.2448 4.4914 3.8486
C -0.6121 2.0609 1.1134
C 0.1393 -0.4628 -0.0649
H 1.5178 0.9038 3.5718
C -0.4956 0.2728 3.7203
C 2.1488 -0.5772 1.3294
C -0.9327 -1.1903 -0.3854
H -1.1365 -1.5375 -7.2773
S -0.2671 -1.1318 2.5998
F -0.4708 2.1308 -0.2181
O -2.9002 -1.6079 -6.3123
N -2.2796 -2.1133 -3.5577
H 3.4677 -2.2612 1.0767
N -2.3212 -2.1574 -2.1610
H 0.7456 -0.0496 -0.8642
H -0.5521 3.1045 3.7786
H 1.9026 -2.6790 1.7725
H -1.5759 -1.6255 0.3653
F -1.7994 1.4934 1.3578
H -3.2397 -1.9428 -5.4741
C 2.4008 -2.0481 1.0377
F -0.6923 3.3291 1.5359
H 1.4363 1.8580 1.4071
H -1.2828 -2.8918 -6.1532
H 0.3773 2.4174 5.0949
C -0.7974 -1.0115 -5.2297
H 2.6534 0.0389 0.5787
C 0.5523 1.3205 1.7529
H -0.3254 -0.0651 4.7403
N 1.4814 3.5332 3.6342
H -0.9876 0.0512 -5.3908
O -0.6024 -0.9177 -2.7846
C -1.2644 -1.3825 -3.8720
H 2.0370 -2.3265 0.0497
H 2.3222 3.3169 4.1522
C -1.5097 -1.8320 -6.2988
C -1.3226 -1.4441 -1.7541
C 0.6555 -0.1762 1.3201

## FC(F)[C@@H](F)CC1CC1, C6H9F3

Rotational constants (GHz): 2.583, 1.076, 0.880

18
C6H9F3
C -0.2556 0.3278 -2.2712
C 0.7016 -0.7921 1.3269
H -0.5243 1.7980 -0.6280
C -0.1723 0.2307 2.0202
H -1.1800 0.2821 1.6145
H -0.9576 -1.2512 -0.9071
F 0.4125 1.4529 1.9073
H 1.5194 0.4356 -0.2046
H 1.6371 -0.8678 1.8829
F -0.2523 -0.0583 3.3395
F 0.0440 -2.0088 1.4419
C -0.9844 0.9484 -1.1112
C 0.9511 -0.4940 -0.1361
C -0.3091 -0.3874 -0.9541
H -0.8435 -0.0637 -3.0863
H 1.5868 -1.2911 -0.5250
H 0.6892 0.7648 -2.5597
H -2.0627 0.9742 -1.1497